# Reaction enthalpies from bond strengths, computed (isolated molecules, 298.15 K, bond dissociation enthalpies in kJ/mol, ±2 kJ/mol)

O=C(Cc1ccccc1)NCCc1ccccc1 + hydrogen sulfide (S) → SCc1ccccc1 + O=CNCCc1ccccc1
Broken: C-C in O=C(Cc1ccccc1)NCCc1ccccc1 326.4, S-H in hydrogen sulfide (S) 380.5
Formed: C-S in SCc1ccccc1 260.7, C-H in O=CNCCc1ccccc1 394.5
ΔH = 706.9 - 655.2 = 51.7 kJ/mol

O=C(Cc1ccccc1)NCCl + methane (C) → CNC(=O)Cc1ccccc1 + chloromethane (CCl)
Broken: N-C in O=C(Cc1ccccc1)NCCl 401.4, C-H in methane (C) 438.0
Formed: N-C in CNC(=O)Cc1ccccc1 400.8, C-H in chloromethane (CCl) 414.8
ΔH = 839.4 - 815.6 = 23.8 kJ/mol

O=C(O)CC(=O)NCCl + methane (C) → CNCCl + O=CCC(=O)O
Broken: N-C in O=C(O)CC(=O)NCCl 415.4, C-H in methane (C) 438.0
Formed: N-C in CNCCl 360.0, C-H in O=CCC(=O)O 377.2
ΔH = 853.4 - 737.2 = 116.2 kJ/mol